## Calculated heats of reaction (gas phase, 298.15 K, machine-learned potential, ±0.8 kcal/mol)

reaction	type	reaction enthalpy (kcal/mol)
CC(C)OC(=O)CCc1ccccc1 + ClCl (chlorine) → CC(C)OC(=O)CCc1ccccc1Cl + Cl (hydrogen chloride)	chlorination of the aromatic ring	-30.3
CC(C)OC(=O)CCc1ccccc1 + ClCl (chlorine) → CC(C)OC(=O)CCc1cccc(Cl)c1 + Cl (hydrogen chloride)	chlorination of the aromatic ring	-29.5